## Conformers, calculated (gas phase, atoms numbered as in the SMILES, hydrogens last, from a machine-learned potential, ±0.4 kJ/mol)

### N=C(CC1CCC1)OCN

conformer: shape | relative energy (kJ/mol)
1: N1-C2-C3-C4 110°; C2-C3-C4-C5 -65°; N1-C2-O8-C9 -1°; C2-O8-C9-N10 -180°; O8-C9-N10-H23 60° | 0.0
2: N1-C2-C3-C4 98°; C2-C3-C4-C5 54°; N1-C2-O8-C9 -3°; C2-O8-C9-N10 73°; O8-C9-N10-H23 -65° | 0.4
3: N1-C2-C3-C4 101°; C2-C3-C4-C5 174°; N1-C2-O8-C9 -1°; C2-O8-C9-N10 -179°; O8-C9-N10-H23 -61° | 1.3
4: N1-C2-C3-C4 -89°; C2-C3-C4-C5 56°; N1-C2-O8-C9 0°; C2-O8-C9-N10 -179°; O8-C9-N10-H23 -61° | 2.9

### N=C(CC1CCC1)OCc1ccco1

1: N1-C2-C3-C4 -111°; C2-C3-C4-C5 166°; N1-C2-O8-C9 10°; C2-O8-C9-C10 79°; O8-C9-C10-C11 -97° | 0.0
2: N1-C2-C3-C4 89°; C2-C3-C4-C5 -55°; N1-C2-O8-C9 -9°; C2-O8-C9-C10 -81°; O8-C9-C10-C11 97° | 0.9
3: N1-C2-C3-C4 113°; C2-C3-C4-C5 73°; N1-C2-O8-C9 -4°; C2-O8-C9-C10 -175°; O8-C9-C10-C11 -111° | 3.6
4: N1-C2-C3-C4 -112°; C2-C3-C4-C5 65°; N1-C2-O8-C9 1°; C2-O8-C9-C10 180°; O8-C9-C10-C11 1° | 6.8